## Computed enthalpies of homolysis (isolated molecules, 298.15 K, machine-learned potential, ±2 kJ/mol)

### CCc1nc(O)co1

bond: radicals formed, enthalpy of homolysis (kJ/mol)
C-C: methyl radical ([CH3]) + [CH2]c1nc(O)co1, 317.6
C-C: ethyl radical ([CH2]C) + Oc1co[c]n1, 470.8
C-O: CCc1n[c]co1 + hydroxyl radical ([OH]), 491.2
C-H: [CH2]Cc1nc(O)co1 + hydrogen atom ([H]), 428.5
C-H: C[CH]c1nc(O)co1 + hydrogen atom ([H]), 355.8
O-H: CCc1nc([O])co1 + hydrogen atom ([H]), 340.0
C-H: CCc1nc(O)[c]o1 + hydrogen atom ([H]), 515.2

### C=CCC=COCC(=C)P(C)C

C-C: vinyl radical ([CH]=C) + [CH2]C=COCC(=C)P(C)C, 351.2
C-C: allyl radical ([CH2]C=C) + [CH]=COCC(=C)P(C)C, 362.9
C-O: [CH]=CCC=C + C=C(C[O])P(C)C, 419.4
C-O: C=CCC=C[O] + [CH2]C(=C)P(C)C, 204.6
C-C: [CH2]OC=CCC=C + C=[C]P(C)C, 374.7
C-P: C=[C]COC=CCC=C + C[P]C, 343.2
C-P: C=CCC=COCC(=C)[P]C + methyl radical ([CH3]), 295.1
C-H: [CH]=CCC=COCC(=C)P(C)C + hydrogen atom ([H]), 465.2
C-H: C=[C]CC=COCC(=C)P(C)C + hydrogen atom ([H]), 451.8
C-H: C=C[CH]C=COCC(=C)P(C)C + hydrogen atom ([H]), 314.2
C-H: C=CC[C]=COCC(=C)P(C)C + hydrogen atom ([H]), 459.3
C-H: C=CCC=[C]OCC(=C)P(C)C + hydrogen atom ([H]), 458.7
C-H: C=CCC=CO[CH]C(=C)P(C)C + hydrogen atom ([H]), 347.6
C-H: [CH]=C(COC=CCC=C)P(C)C + hydrogen atom ([H]), 457.6
C-H: [CH2]P(C)C(=C)COC=CCC=C + hydrogen atom ([H]), 408.4

### NCBCc1cccs1

C-N: amino radical ([NH2]) + [CH2]BCc1cccs1, 319.5
C-B: [CH2]N + [BH]Cc1cccs1, 396.5
C-B: [BH]CN + [CH2]c1cccs1, 373.5
C-C: [CH2]BCN + [c]1cccs1, 423.4
N-H: [NH]CBCc1cccs1 + hydrogen atom ([H]), 410.4
C-H: N[CH]BCc1cccs1 + hydrogen atom ([H]), 291.8
B-H: NC[B]Cc1cccs1 + hydrogen atom ([H]), 439.0
C-H: NCB[CH]c1cccs1 + hydrogen atom ([H]), 323.9
C-H: NCBCc1[c]ccs1 + hydrogen atom ([H]), 482.8
C-H: NCBCc1c[c]cs1 + hydrogen atom ([H]), 482.3
C-H: NCBCc1cc[c]s1 + hydrogen atom ([H]), 492.1

### C=CC1CCN(C2CC2)C(=O)C1

C-C: vinyl radical ([CH]=C) + O=C1C[CH]CCN1C1CC1, 417.2
C-N: C=CC1CC[N]C(=O)C1 + [CH]1CC1, 422.0
C-H: [CH]=CC1CCN(C2CC2)C(=O)C1 + hydrogen atom ([H]), 465.2
C-H: C=[C]C1CCN(C2CC2)C(=O)C1 + hydrogen atom ([H]), 452.4
C-H: C=C[C]1CCN(C2CC2)C(=O)C1 + hydrogen atom ([H]), 348.5
C-H: C=CC1[CH]CN(C2CC2)C(=O)C1 + hydrogen atom ([H]), 417.9
C-H: C=CC1C[CH]N(C2CC2)C(=O)C1 + hydrogen atom ([H]), 381.9
C-H: C=CC1CCN([C]2CC2)C(=O)C1 + hydrogen atom ([H]), 426.4
C-H: C=CC1CCN(C2[CH]C2)C(=O)C1 + hydrogen atom ([H]), 456.6
C-H: C=CC1[CH]C(=O)N(C2CC2)CC1 + hydrogen atom ([H]), 393.7

### C=CC(O)C=CN

C-C: vinyl radical ([CH]=C) + NC=C[CH]O, 339.0
C-O: C=C[CH]C=CN + hydroxyl radical ([OH]), 293.0
C-C: C=C[CH]O + [CH]=CN, 349.5
C-N: [CH]=CC(O)C=C + amino radical ([NH2]), 432.0
C-H: [CH]=CC(O)C=CN + hydrogen atom ([H]), 465.6
C-H: C=[C]C(O)C=CN + hydrogen atom ([H]), 456.8
C-H: C=C[C](O)C=CN + hydrogen atom ([H]), 291.4
O-H: C=CC([O])C=CN + hydrogen atom ([H]), 434.1
C-H: C=CC(O)[C]=CN + hydrogen atom ([H]), 467.4
C-H: C=CC(O)C=[C]N + hydrogen atom ([H]), 451.4
N-H: C=CC(O)C=C[NH] + hydrogen atom ([H]), 374.7

### CC(=O)c1ccc(N(C)C)s1

C-C: methyl radical ([CH3]) + CN(C)c1ccc([C]=O)s1, 352.1
C-C: acetyl radical (C[C]=O) + CN(C)c1cc[c]s1, 445.7
C-N: CC(=O)c1cc[c]s1 + C[N]C, 420.4
C-N: C[N]c1ccc(C(C)=O)s1 + methyl radical ([CH3]), 265.8
C-H: [CH2]C(=O)c1ccc(N(C)C)s1 + hydrogen atom ([H]), 404.5
C-H: CC(=O)c1[c]cc(N(C)C)s1 + hydrogen atom ([H]), 479.1
C-H: CC(=O)c1c[c]c(N(C)C)s1 + hydrogen atom ([H]), 483.3
C-H: [CH2]N(C)c1ccc(C(C)=O)s1 + hydrogen atom ([H]), 381.0

### CCC=CC(=O)CC#N

C-C: methyl radical ([CH3]) + [CH2]C=CC(=O)CC#N, 302.0
C-C: ethyl radical ([CH2]C) + [CH]=CC(=O)CC#N, 426.6
C-C: [CH]=CCC + N#CC[C]=O, 418.7
C-C: CCC=C[C]=O + [CH2]C#N, 310.8
C-C: [CH2]C(=O)C=CCC + [C]#N, 471.6
C-H: [CH2]CC=CC(=O)CC#N + hydrogen atom ([H]), 428.4
C-H: C[CH]C=CC(=O)CC#N + hydrogen atom ([H]), 339.3
C-H: CC[C]=CC(=O)CC#N + hydrogen atom ([H]), 447.9
C-H: CCC=[C]C(=O)CC#N + hydrogen atom ([H]), 452.7
C-H: CCC=CC(=O)[CH]C#N + hydrogen atom ([H]), 371.8

### O=c1cc(CF)cc[nH]1

C-C: O=c1c[c]cc[nH]1 + [CH2]F, 427.7
C-F: [CH2]c1cc[nH]c(=O)c1 + fluorine atom ([F]), 414.2
C-H: O=c1[c]c(CF)cc[nH]1 + hydrogen atom ([H]), 486.5
C-H: O=c1cc([CH]F)cc[nH]1 + hydrogen atom ([H]), 365.3
C-H: O=c1cc(CF)[c]c[nH]1 + hydrogen atom ([H]), 489.0
C-H: O=c1cc(CF)c[c][nH]1 + hydrogen atom ([H]), 473.9
N-H: O=C1C=C(CF)C=C[N]1 + hydrogen atom ([H]), 407.1